## Electron affinities of radicals, computed (isolated molecules, 298.15 K, ±2 kJ/mol)

radical: anion; electron affinity (kJ/mol)
CC(C)(C)CC(=O)O[CH]C(N)=O: CC(C)(C)CC(=O)O[CH-]C(N)=O; 159.0
CC(C)(C)[CH]C(=O)OCC(F)(F)F: CC(C)(C)[CH-]C(=O)OCC(F)(F)F; 204.8
CC(C)(C)[CH]C(=O)OCC(N)=O: CC(C)(C)[CH-]C(=O)OCC(N)=O; 222.0
CC(C)(C)CC(=O)OCC([NH])=O: CC(C)(C)CC(=O)OCC([NH-])=O; 315.9
CC(C)(C)CC(=O)OCB([O])O: CC(C)(C)CC(=O)OCB([O-])O; 341.0